# Enthalpies of isomers, calculated (gas phase, 298.15 K, machine-learned potential, ±0.8 kJ/mol)

## C11H17F3

| isomer | relative enthalpy (kJ/mol) |
| --- | --- |
| FC(F)(F)[C@@H]1CC[C@@H]2CCCC[C@@H]2C1 | 35.4 |
| FC(F)(F)[C@@H]1CC[C@H]2CCCC[C@H]2C1 | 11.7 |
| FC(F)(F)[C@@H]1CC[C@@H]2CCCC[C@H]2C1 | 9.6 |
| FC(F)(F)[C@@H]1CC[C@H]2CCCC[C@@H]2C1 | 0.0 |

## C7H9ClO2

| isomer | relative enthalpy (kJ/mol) |
| --- | --- |
| C=C[C@@H](CCl)O/C=C\C=O | 9.8 |
| C=C[C@@H](CCl)O/C=C/C=O | 0.0 |

## C8H14O2

| isomer | relative enthalpy (kJ/mol) |
| --- | --- |
| CC[C@@H]1CCC[C@@H]1C(=O)O | 4.8 |
| CC[C@@H]1CCC[C@H]1C(=O)O | 0.0 |